Conformers (calculated, isolated molecules, atoms numbered as in the SMILES, hydrogens last, ±0.4 kJ/mol):

**C=C[C@@H](C[C@@H](C=C)[C@@H]1CO1)c1ccco1**

{"conformer": "1", "shape": "C1-C2-C3-C4 119°; C2-C3-C4-C5 -169°; C3-C4-C5-C6 70°; C4-C5-C6-C7 -119°; C4-C5-C8-C9 141°", "energy_above_the_lowest_kj_per_mol": 0.0}
{"conformer": "2", "shape": "C1-C2-C3-C4 -3°; C2-C3-C4-C5 -177°; C3-C4-C5-C6 63°; C4-C5-C6-C7 -120°; C4-C5-C8-C9 141°", "energy_above_the_lowest_kj_per_mol": 1.3}
{"conformer": "3", "shape": "C1-C2-C3-C4 113°; C2-C3-C4-C5 -69°; C3-C4-C5-C6 173°; C4-C5-C6-C7 6°; C4-C5-C8-C9 152°", "energy_above_the_lowest_kj_per_mol": 1.4}
{"conformer": "4", "shape": "C1-C2-C3-C4 -5°; C2-C3-C4-C5 -175°; C3-C4-C5-C6 67°; C4-C5-C6-C7 -118°; C4-C5-C8-C9 140°", "energy_above_the_lowest_kj_per_mol": 2.9}
{"conformer": "5", "shape": "C1-C2-C3-C4 112°; C2-C3-C4-C5 -178°; C3-C4-C5-C6 -78°; C4-C5-C6-C7 -113°; C4-C5-C8-C9 130°", "energy_above_the_lowest_kj_per_mol": 6.0}

**C#C[C@]1(Cl)CC[C@@H](C)[C@H]1N**

{"conformer": "1", "shape": "C7-C9-N10-H21 -174°", "energy_above_the_lowest_kj_per_mol": 0.0}
{"conformer": "2", "shape": "C7-C9-N10-H21 172°", "energy_above_the_lowest_kj_per_mol": 4.0}
{"conformer": "3", "shape": "C7-C9-N10-H21 -170°", "energy_above_the_lowest_kj_per_mol": 8.7}
{"conformer": "4", "shape": "C7-C9-N10-H21 55°", "energy_above_the_lowest_kj_per_mol": 9.3}
{"conformer": "5", "shape": "C7-C9-N10-H21 -64°", "energy_above_the_lowest_kj_per_mol": 14.7}

**C#C[C@]1(Cl)CC[C@@H](C)[C@@H]1N**

{"conformer": "1", "shape": "C7-C9-N10-H21 -65°", "energy_above_the_lowest_kj_per_mol": 0.0}
{"conformer": "2", "shape": "C7-C9-N10-H21 -56°", "energy_above_the_lowest_kj_per_mol": 7.2}
{"conformer": "3", "shape": "C7-C9-N10-H21 -176°", "energy_above_the_lowest_kj_per_mol": 11.6}
{"conformer": "4", "shape": "C7-C9-N10-H21 65°", "energy_above_the_lowest_kj_per_mol": 20.6}
{"conformer": "5", "shape": "C7-C9-N10-H21 68°", "energy_above_the_lowest_kj_per_mol": 23.5}

**CN(C)c1nc(F)ccc1S(=O)(=O)NCc1ncccc1F**

{"conformer": "1", "shape": "C1-N2-C4-N5 -18°; C9-C10-S11-O12 4°; C10-S11-N14-C15 -71°; S11-N14-C15-C16 85°; N14-C15-C16-N17 64°", "energy_above_the_lowest_kj_per_mol": 0.0}
{"conformer": "2", "shape": "C1-N2-C4-N5 -27°; C9-C10-S11-O12 7°; C10-S11-N14-C15 -82°; S11-N14-C15-C16 70°; N14-C15-C16-N17 46°", "energy_above_the_lowest_kj_per_mol": 0.9}
{"conformer": "3", "shape": "C1-N2-C4-N5 18°; C9-C10-S11-O12 127°; C10-S11-N14-C15 69°; S11-N14-C15-C16 -85°; N14-C15-C16-N17 111°", "energy_above_the_lowest_kj_per_mol": 4.2}
{"conformer": "4", "shape": "C1-N2-C4-N5 26°; C9-C10-S11-O12 -8°; C10-S11-N14-C15 68°; S11-N14-C15-C16 -158°; N14-C15-C16-N17 18°", "energy_above_the_lowest_kj_per_mol": 7.8}
{"conformer": "5", "shape": "C1-N2-C4-N5 -25°; C9-C10-S11-O12 8°; C10-S11-N14-C15 -67°; S11-N14-C15-C16 154°; N14-C15-C16-N17 -14°", "energy_above_the_lowest_kj_per_mol": 7.8}

**COB(O/C(=N\O)[N+](=O)[O-])c1conc1F**

{"conformer": "1", "shape": "C1-O2-B3-O4 -10°; O2-B3-O4-C5 143°; B3-O4-C5-N6 144°; C5-N6-O7-H20 -179°; O4-C5-N8-O9 -175°", "energy_above_the_lowest_kj_per_mol": 0.0}
{"conformer": "2", "shape": "C1-O2-B3-O4 -176°; O2-B3-O4-C5 19°; B3-O4-C5-N6 -124°; C5-N6-O7-H20 180°; O4-C5-N8-O9 0°", "energy_above_the_lowest_kj_per_mol": 5.5}
{"conformer": "3", "shape": "C1-O2-B3-O4 -178°; O2-B3-O4-C5 18°; B3-O4-C5-N6 -125°; C5-N6-O7-H20 -179°; O4-C5-N8-O9 2°", "energy_above_the_lowest_kj_per_mol": 5.6}
{"conformer": "4", "shape": "C1-O2-B3-O4 179°; O2-B3-O4-C5 -19°; B3-O4-C5-N6 126°; C5-N6-O7-H20 179°; O4-C5-N8-O9 -2°", "energy_above_the_lowest_kj_per_mol": 5.8}

**CO[C@H]1CCC[C@H](NS(=O)(=O)c2nnno2)C1**

{"conformer": "1", "shape": "C1-O2-C3-C4 168°; C6-C7-N8-S9 102°; C7-N8-S9-O10 -178°; N8-S9-C12-N13 3°; O2 on C3 axial; N8 on C7 equatorial", "energy_above_the_lowest_kj_per_mol": 0.0}
{"conformer": "2", "shape": "C1-O2-C3-C4 173°; C6-C7-N8-S9 141°; C7-N8-S9-O10 40°; N8-S9-C12-N13 -7°; O2 on C3 axial; N8 on C7 equatorial", "energy_above_the_lowest_kj_per_mol": 0.5}
{"conformer": "3", "shape": "C1-O2-C3-C4 71°; C6-C7-N8-S9 142°; C7-N8-S9-O10 42°; N8-S9-C12-N13 -11°; O2 on C3 axial; N8 on C7 equatorial", "energy_above_the_lowest_kj_per_mol": 3.4}
{"conformer": "4", "shape": "C1-O2-C3-C4 72°; C6-C7-N8-S9 -49°; C7-N8-S9-O10 -31°; N8-S9-C12-N13 -119°; O2 on C3 axial; N8 on C7 equatorial", "energy_above_the_lowest_kj_per_mol": 13.4}